## Enthalpies of homolysis, computed (isolated molecules, 298.15 K, from a machine-learned potential, ±0.5 kcal/mol)

### CCC(C)CCN(C)C

bond: radicals formed | enthalpy of homolysis (kcal/mol)
C-N: CCC(C)CC[N]C + [CH3] | 78.2
C-N: [CH2]CC(C)CC + C[N]C | 79.3
C-C: [CH2]C(C)CC + [CH2]N(C)C | 80.7
C-C: [CH2]C + C[CH]CCN(C)C | 86.7
C-C: C[CH]CC + [CH2]CN(C)C | 86.9
C-C: CC[CH]CCN(C)C + [CH3] | 87.9
C-C: [CH3] + [CH2]C(C)CCN(C)C | 89.2
C-H: CCC(C)C[CH]N(C)C + [H] | 91.9
C-H: [CH2]N(C)CCC(C)CC + [H] | 92.9
C-H: CC[C](C)CCN(C)C + [H] | 97.0
C-H: CCC(C)[CH]CN(C)C + [H] | 98.0
C-H: C[CH]C(C)CCN(C)C + [H] | 98.5
C-H: [CH2]CC(C)CCN(C)C + [H] | 100.8
C-H: [CH2]C(CC)CCN(C)C + [H] | 101.4

### Oc1ccc(Br)[nH]1

O-H: [O]c1ccc(Br)[nH]1 + [H] | 67.1
N-H: OC1=CC=C(Br)[N]1 + [H] | 76.4
C-Br: Oc1cc[c][nH]1 + [Br] | 87.1
C-O: [OH] + Brc1cc[c][nH]1 | 115.4
C-H: Oc1[c]cc(Br)[nH]1 + [H] | 120.2
C-H: Oc1c[c]c(Br)[nH]1 + [H] | 120.4